Conformers, computed (gas phase, atoms numbered as in the SMILES, hydrogens last, machine-learned potential, ±0.4 kJ/mol)

C#CCC(=O)C(=O)[Si](C)(C)C

conformer: shape | relative energy (kJ/mol)
1: C2-C3-C4-O5 0°; C3-C4-C6-O7 0°; C4-C6-Si8-C9 -180° | 0.0
2: C2-C3-C4-O5 110°; C3-C4-C6-O7 -24°; C4-C6-Si8-C9 72° | 0.9
3: C2-C3-C4-O5 109°; C3-C4-C6-O7 -19°; C4-C6-Si8-C9 69° | 0.9
4: C2-C3-C4-O5 -110°; C3-C4-C6-O7 21°; C4-C6-Si8-C9 169° | 0.9

COC/C=C(/Oc1ccccc1)C1CC1

1: C1-O2-C3-C4 71°; O2-C3-C4-C5 -111°; C4-C5-O6-C7 86°; C5-O6-C7-C8 179°; C4-C5-C13-C14 139° | 0.0
2: C1-O2-C3-C4 178°; O2-C3-C4-C5 85°; C4-C5-O6-C7 87°; C5-O6-C7-C8 -5°; C4-C5-C13-C14 137° | 0.6
3: C1-O2-C3-C4 176°; O2-C3-C4-C5 105°; C4-C5-O6-C7 -134°; C5-O6-C7-C8 -149°; C4-C5-C13-C14 -122° | 3.5
4: C1-O2-C3-C4 70°; O2-C3-C4-C5 -129°; C4-C5-O6-C7 128°; C5-O6-C7-C8 151°; C4-C5-C13-C14 72° | 3.8
5: C1-O2-C3-C4 -71°; O2-C3-C4-C5 118°; C4-C5-O6-C7 130°; C5-O6-C7-C8 153°; C4-C5-C13-C14 69° | 4.3

O=[N+]([O-])COO

1: O1-N2-C4-O5 -173°; N2-C4-O5-O6 -74°; C4-O5-O6-H9 89°; hydrogen bond O6-H···O3 2.19 Å | 0.0
2: O1-N2-C4-O5 5°; N2-C4-O5-O6 177°; C4-O5-O6-H9 127° | 34.3